# Computed reaction energies (gas phase, 298.15 K, from a machine-learned potential, ±3 kJ/mol)

reaction: reaction enthalpy (kJ/mol); ΔG (kJ/mol)
COC(=O)c1ccnc(Cc2ccccc2)n1 + nitric acid (O[N+](=O)[O-]) -> COC(=O)c1ccnc(Cc2ccc([N+](=O)[O-])cc2)n1 + water (O): -130.0; -122.9
O=CCC(=O)OCCc1ccccc1 + hydroxylamine (NO) -> O=C(CC=NO)OCCc1ccccc1 + water (O): -53.6; -49.3
C#CC1COCC(Cl)C1 -> C#CC1C=CCOC1 + hydrogen chloride (Cl): 72.1; 26.0
CN(Cc1ccco1)[N+](=O)[O-] + chlorine (ClCl) -> O=[N+]([O-])N(CCl)Cc1ccco1 + hydrogen chloride (Cl): -118.9; -116.0